Reaction enthalpies from bond strengths, computed (gas phase, 298.15 K, bond dissociation enthalpies in kcal/mol, from a machine-learned potential, ±0.5 kcal/mol)

COC(O)C(=O)OCS + hydrogen sulfide (S) -> COC(O)C(=O)S + OCS; broken C-O in COC(O)C(=O)OCS 101.2, S-H in hydrogen sulfide (S) 90.9; formed C-S in COC(O)C(=O)S 76.8, O-H in OCS 105.6; ΔH 192.1 - 182.4 = 9.7 kcal/mol

COC(O)C(=O)OCSC + hydrogen fluoride (F) -> fluoromethane (CF) + CSCOC(=O)C(O)O; broken C-O in COC(O)C(=O)OCSC 84.8, F-H in hydrogen fluoride (F) 136.3; formed C-F in fluoromethane (CF) 110.3, O-H in CSCOC(=O)C(O)O 106.9; ΔH 221.1 - 217.2 = 3.9 kcal/mol